Geometry, calculated (isolated molecules, Å, at the energy minimum):

**CC(=O)[C@H](C=O)/C=C/c1ccc(N)cc1, C12H13NO2**

Rotational constants (GHz): 1.374, 0.224, 0.214

28
CC(=O)[C@H](C=O)/C=C/c1ccc(N)cc1 C12H13NO2
C -2.1194 2.2046 -2.0297
C -0.8759 1.7709 -1.5939
H 2.9769 -2.8097 -0.5897
C -3.1642 0.7510 -0.4292
H 4.3025 -2.6785 0.5533
H -1.8668 -0.4154 0.7845
C 2.3836 -2.2917 1.3867
O 3.6057 0.6445 2.6578
C -3.2833 1.6971 -1.4533
C 2.6922 -0.1326 2.5432
H 1.4103 0.8096 -0.7482
H 2.0672 -0.4262 3.4019
H 0.0161 2.1755 -2.0552
C 0.5938 0.4106 -0.1536
C 2.3076 -0.7748 1.2214
O 1.7390 -2.8391 2.2530
H 3.2235 -4.0992 0.6207
H 3.0048 -0.4236 0.4622
C -0.7447 0.8281 -0.5721
H -2.1895 2.9423 -2.8185
C 0.8964 -0.3937 0.8727
H -4.5731 2.5338 -2.7779
H 0.1290 -0.8126 1.5130
C 3.2770 -3.0313 0.4350
C -1.9199 0.3258 -0.0008
H -4.0582 0.3495 0.0304
H -5.2932 1.5221 -1.6704
N -4.5373 2.1631 -1.8434

**CC(=O)[C@H](C=O)/C=C\c1ccc(N)cc1, C12H13NO2**

Rotational constants (GHz): 1.148, 0.297, 0.281

28
CC(=O)[C@H](C=O)/C=C\c1ccc(N)cc1 C12H13NO2
C -0.8068 -2.0761 1.2788
H -1.6714 -1.3294 -2.3939
C 1.4874 1.4830 -0.0257
C -0.2338 -1.0219 -0.8293
C 0.6470 -0.2326 -1.6988
C 1.4518 2.9951 -0.2293
C -2.3056 -2.2698 -0.5867
H -0.5495 -2.3027 2.3056
H -0.6537 3.2786 -0.1818
H -3.2284 -2.6356 -1.0184
C -2.0080 -2.5508 0.7490
H 0.6742 1.1535 0.6174
H 0.6513 -0.5283 -2.7426
H 1.0022 -1.0077 0.9397
H 3.6999 1.5310 0.1484
N -2.9130 -3.2474 1.5479
C 0.2351 3.7101 0.2810
H -2.4995 -3.7101 2.3398
C 0.0662 -1.3276 0.5030
H 0.1428 3.5528 1.3561
C -1.4257 -1.5291 -1.3587
H -3.5310 -3.8601 1.0433
C 1.4071 0.8253 -1.3788
H 0.2998 4.7702 0.0591
H 2.0083 1.2914 -2.1497
O 2.3664 3.5570 -0.7892
O 2.8819 0.3776 1.5872
C 2.8048 1.1037 0.6268

**CC(=O)[C@H](C=O)/C=C\c1ccccc1, C12H12O2**

Rotational constants (GHz): 1.233, 0.389, 0.355

26
CC(=O)[C@H](C=O)/C=C\c1ccccc1 C12H12O2
H 3.6435 -0.3274 2.7617
C 2.6031 -0.2248 2.4874
C -1.2057 0.1911 -1.2065
H -0.4848 -1.2596 3.4130
H -1.1184 0.1854 1.5357
H -0.4423 2.1506 -1.8356
O -3.1627 0.1485 0.1827
H 1.1923 2.5000 -0.1813
H 0.4783 -1.5421 -2.6028
H 3.0114 1.1221 0.8706
C 2.2468 0.5904 1.4220
C -0.3243 1.4032 -1.0603
H -1.0764 -2.3453 -2.4788
C 1.6214 -0.9030 3.2032
C 0.9078 0.7294 1.0400
C -2.6250 0.5637 -0.8135
H -0.8699 -0.6172 -0.5609
C -0.5417 -1.5433 -2.9892
C -1.1933 -0.2294 -2.6744
C 0.2856 -0.7520 2.8501
O -1.6826 0.4891 -3.5166
H -0.5407 -1.7158 -4.0605
C -0.0728 0.0589 1.7785
H 1.8946 -1.5334 4.0373
H -3.1316 1.2571 -1.5026
C 0.5874 1.6038 -0.0992

**CC(=O)[C@H](C=O)/C=C\c1cccs1, C10H10O2S**

Rotational constants (GHz): 1.354, 0.372, 0.341

23
CC(=O)[C@H](C=O)/C=C\c1cccs1 C10H10O2S
H -0.8700 0.7164 2.4060
C 1.7520 -0.1713 1.3396
C -0.5756 0.6210 1.3692
H 1.0226 1.2189 -3.7750
C 0.2617 1.4606 -3.0495
C -0.7255 1.5920 -0.9441
H 0.7534 -3.2806 0.7464
O 2.6141 -0.1507 0.4976
S -1.8823 2.3378 -1.9868
C 0.3734 1.1798 -1.6633
H 1.9566 0.0995 2.3882
H 0.2338 -0.8423 0.0083
C -1.0203 1.5234 0.4810
H -1.2528 2.4052 -4.3379
H -1.6986 2.2818 0.8543
C -0.9117 2.0846 -3.3684
H -0.2915 -3.8400 2.0840
H -0.9837 -3.0655 0.6336
O -0.1383 -1.5491 3.1693
H 1.2470 0.7305 -1.2160
C -0.0250 -1.7254 1.9779
C -0.1445 -3.0735 1.3302
C 0.3051 -0.5529 1.0553